Relaxed molecules: calculated positions (Å); atoms in the order of the SMILES, hydrogens last

N#Cc1ccc(-c2cccnc2Cl)cc1

22
N#Cc1ccc(-c2cccnc2Cl)cc1
N -5.357 0.945 -1.574
C -4.258 0.776 -1.250
C -2.896 0.565 -0.851
C -2.396 1.204 0.286
C -1.078 1.004 0.664
C -0.247 0.161 -0.077
C 1.148 -0.107 0.337
C 1.576 -1.419 0.526
C 2.883 -1.679 0.914
C 3.733 -0.602 1.106
N 3.358 0.666 0.918
C 2.113 0.888 0.545
Cl 1.712 2.552 0.266
C -0.761 -0.478 -1.207
C -2.075 -0.277 -1.600
H -3.040 1.850 0.863
H -0.692 1.500 1.542
H 0.873 -2.227 0.379
H 3.229 -2.689 1.071
H 4.759 -0.748 1.417
H -0.119 -1.122 -1.792
H -2.467 -0.763 -2.482

Bonds of each atom but hydrogen, with their lengths:
N1: C2 1.158
C2: N1 1.158, C3 1.435
C3: C2 1.435, C4 1.397, C15 1.394
C4: C3 1.397, C5 1.386, H16 1.079
C5: C4 1.386, C6 1.397, H17 1.080
C6: C5 1.397, C7 1.480, C14 1.396
C7: C6 1.480, C8 1.393, C12 1.402
C8: C7 1.393, C9 1.388, H18 1.081
C9: C8 1.388, C10 1.385, H19 1.079
C10: C9 1.385, N11 1.336, H20 1.082
N11: C10 1.336, C12 1.318
C12: C7 1.402, N11 1.318, Cl13 1.734
Cl13: C12 1.734
C14: C6 1.396, C15 1.386, H21 1.081
C15: C3 1.394, C14 1.386, H22 1.081

Triple bond: N1#C2
Aromatic bonds: C3:C4, C3:C15, C4:C5, C5:C6, C6:C14, C7:C8, C7:C12, C8:C9, C9:C10, C10:N11, N11:C12, C14:C15

Angles: N1–C2–C3 180°, C2–C3–C4 120°, C2–C3–C15 120°, C4–C3–C15 120°, C3–C4–C5 120°, C4–C5–C6 121°, C5–C6–C7 121°, C5–C6–C14 119°, C7–C6–C14 119°, C6–C7–C8 120°, C6–C7–C12 124°, C8–C7–C12 116°, C7–C8–C9 120°, C8–C9–C10 118°, C9–C10–N11 123°, C10–N11–C12 118°, C7–C12–N11 125°, C7–C12–Cl13 120°, N11–C12–Cl13 115°, C6–C14–C15 121°, C3–C15–C14 120°

C=CC(=O)CC(=O)C#CC

18
C=CC(=O)CC(=O)C#CC
C -0.785 2.154 -1.854
C -1.270 0.909 -1.842
C -0.460 -0.296 -1.568
O -0.973 -1.397 -1.564
C 1.027 -0.131 -1.282
C 1.276 0.502 0.075
O 1.838 1.569 0.200
C 0.788 -0.255 1.207
C 0.332 -0.931 2.098
C -0.210 -1.732 3.186
H 0.256 2.369 -1.652
H -1.431 2.996 -2.055
H -2.316 0.708 -2.033
H 1.459 -1.130 -1.289
H 1.505 0.494 -2.033
H -1.049 -2.329 2.838
H 0.555 -2.406 3.569
H -0.544 -1.095 4.002

Bonds of each atom but hydrogen, with their lengths:
C1: C2 1.336, H11 1.082, H12 1.080
C2: C1 1.336, C3 1.478, H13 1.082
C3: C2 1.478, O4 1.215, C5 1.523
O4: C3 1.215
C5: C3 1.523, C6 1.518, H14 1.088, H15 1.088
C6: C5 1.518, O7 1.212, C8 1.447
O7: C6 1.212
C8: C6 1.447, C9 1.208
C9: C8 1.208, C10 1.456
C10: C9 1.456, H16 1.087, H17 1.089, H18 1.088

Double bonds: C1=C2, C3=O4, C6=O7
Triple bond: C8#C9

Angles: C1–C2–C3 124°, C2–C3–O4 121°, C2–C3–C5 119°, O4–C3–C5 121°, C3–C5–C6 112°, C5–C6–O7 122°, C5–C6–C8 115°, O7–C6–C8 122°, C6–C8–C9 176°, C8–C9–C10 179°

O/N=C\CCl

9
O/N=C\CCl
O 1.324 -0.743 0.899
N 0.525 0.334 1.312
C -0.335 0.615 0.415
C -0.455 -0.118 -0.882
Cl -1.777 0.549 -1.866
H 1.916 -0.861 1.644
H -0.999 1.436 0.643
H -0.662 -1.171 -0.710
H 0.464 -0.040 -1.455

Bonds of each atom but hydrogen, with their lengths:
O1: N2 1.403, H6 0.959
N2: O1 1.403, C3 1.274
C3: N2 1.274, C4 1.495, H7 1.080
C4: C3 1.495, Cl5 1.778, H8 1.087, H9 1.086
Cl5: C4 1.778

Double bond: N2=C3

Angles: O1–N2–C3 110°, N2–C3–C4 124°, C3–C4–Cl5 111°

CO[P@@](C)(=O)OCB(O)O

20
CO[P@@](C)(=O)OCB(O)O
C -1.467 0.488 -2.323
O -1.840 0.771 -0.965
P -1.033 0.073 0.191
C -1.938 0.571 1.638
O -0.856 -1.383 0.054
O 0.326 0.872 0.180
C 1.485 0.399 0.921
B 2.305 -0.755 0.186
O 3.660 -0.674 0.313
O 1.745 -1.770 -0.499
H -2.234 0.930 -2.948
H -1.427 -0.587 -2.481
H -0.501 0.936 -2.542
H -2.894 0.054 1.658
H -1.369 0.293 2.522
H -2.097 1.647 1.628
H 1.171 0.070 1.916
H 2.107 1.280 1.060
H 4.090 -1.431 -0.093
H 0.771 -1.781 -0.417

Bonds of each atom but hydrogen, with their lengths:
C1: O2 1.436, H11 1.084, H12 1.087, H13 1.087
O2: C1 1.436, P3 1.573
P3: O2 1.573, C4 1.778, O5 1.473, O6 1.577
C4: P3 1.778, H14 1.087, H15 1.087, H16 1.088
O5: P3 1.473
O6: P3 1.577, C7 1.455
C7: O6 1.455, B8 1.595, H17 1.094, H18 1.087
B8: C7 1.595, O9 1.363, O10 1.346
O9: B8 1.363, H19 0.961
O10: B8 1.346, H20 0.978

Double bond: P3=O5

Angles: C1–O2–P3 118°, O2–P3–C4 102°, O2–P3–O5 116°, O2–P3–O6 102°, C4–P3–O5 114°, C4–P3–O6 108°, O5–P3–O6 113°, P3–O6–C7 121°, O6–C7–B8 114°, C7–B8–O9 115°, C7–B8–O10 124°, O9–B8–O10 120°

C=CCCC(=O)C[C@@H](O)C(C)=O

26
C=CCCC(=O)C[C@@H](O)C(C)=O
C 0.820 2.512 3.975
C 1.142 2.175 2.726
C 0.793 0.871 2.083
C -0.093 1.070 0.863
C -0.418 -0.207 0.139
O -0.024 -1.293 0.509
C -1.245 -0.096 -1.129
C -0.379 -0.445 -2.337
O 0.689 0.460 -2.413
C 0.158 -1.874 -2.317
C -0.811 -3.005 -2.159
O 1.348 -2.041 -2.478
H 1.096 3.470 4.389
H 0.280 1.827 4.616
H 1.688 2.887 2.113
H 1.700 0.352 1.768
H 0.294 0.220 2.800
H 0.376 1.733 0.129
H -1.037 1.552 1.136
H -2.092 -0.781 -1.057
H -1.626 0.915 -1.263
H -1.003 -0.373 -3.239
H 1.475 -0.090 -2.550
H -1.015 -3.124 -1.095
H -0.367 -3.919 -2.541
H -1.750 -2.798 -2.668

Bonds of each atom but hydrogen, with their lengths:
C1: C2 1.333, H13 1.080, H14 1.082
C2: C1 1.333, C3 1.495, H15 1.087
C3: C2 1.495, C4 1.521, H16 1.091, H17 1.089
C4: C3 1.521, C5 1.504, H18 1.095, H19 1.095
C5: C4 1.504, O6 1.213, C7 1.518
O6: C5 1.213
C7: C5 1.518, C8 1.527, H20 1.092, H21 1.089
C8: C7 1.527, O9 1.402, C10 1.527, H22 1.099
O9: C8 1.402, H23 0.969
C10: C8 1.527, C11 1.498, O12 1.212
C11: C10 1.498, H24 1.090, H25 1.086, H26 1.088
O12: C10 1.212

Double bonds: C1=C2, C5=O6, C10=O12

Angles: C1–C2–C3 125°, C2–C3–C4 112°, C3–C4–C5 114°, C4–C5–O6 123°, C4–C5–C7 117°, O6–C5–C7 120°, C5–C7–C8 110°, C7–C8–O9 109°, C7–C8–C10 114°, O9–C8–C10 110°, C8–C10–C11 119°, C8–C10–O12 118°, C11–C10–O12 123°

C=C(C)c1ncccc1O

19
C=C(C)c1ncccc1O
C 1.222 -0.645 -1.965
C 0.243 -0.894 -1.085
C -0.553 -2.163 -1.103
C -0.138 0.096 -0.045
N -1.449 0.313 0.117
C -1.846 1.192 1.034
C -0.961 1.879 1.856
C 0.396 1.637 1.724
C 0.820 0.734 0.757
O 2.152 0.497 0.659
H 1.745 0.303 -1.986
H 1.483 -1.372 -2.721
H -1.610 -1.926 -1.206
H -0.241 -2.808 -1.922
H -0.435 -2.702 -0.163
H -2.913 1.345 1.118
H -1.329 2.577 2.593
H 1.131 2.122 2.349
H 2.286 -0.184 -0.011

Bonds of each atom but hydrogen, with their lengths:
C1: C2 1.340, H11 1.083, H12 1.081
C2: C1 1.340, C3 1.498, C4 1.486
C3: C2 1.498, H13 1.088, H14 1.088, H15 1.090
C4: C2 1.486, N5 1.339, C9 1.403
N5: C4 1.339, C6 1.331
C6: N5 1.331, C7 1.390, H16 1.081
C7: C6 1.390, C8 1.385, H17 1.080
C8: C7 1.385, C9 1.389, H18 1.080
C9: C4 1.403, C8 1.389, O10 1.356
O10: C9 1.356, H19 0.965

Double bond: C1=C2
Aromatic bonds: C4:N5, C4:C9, N5:C6, C6:C7, C7:C8, C8:C9

Angles: C1–C2–C3 123°, C1–C2–C4 122°, C3–C2–C4 116°, C2–C4–N5 116°, C2–C4–C9 122°, N5–C4–C9 122°, C4–N5–C6 119°, N5–C6–C7 123°, C6–C7–C8 119°, C7–C8–C9 119°, C4–C9–C8 119°, C4–C9–O10 123°, C8–C9–O10 118°